Deprotonation enthalpy by substituent (calculated, isolated molecules, 298.15 K, from a machine-learned potential, ±0.5 kcal/mol):

substituent	molecule	product	deprotonation enthalpy (kcal/mol)
methoxy	COc1nc2ccc(F)cc2[nH]1	COc1nc2ccc(F)cc2[n-]1	336.9
phenyl	Fc1ccc2nc(-c3ccccc3)[nH]c2c1	Fc1ccc2nc(-c3ccccc3)[n-]c2c1	332.1
fluoro	Fc1ccc2nc(F)[nH]c2c1	Fc1ccc2nc(F)[n-]c2c1	327.7
formyl	O=Cc1nc2ccc(F)cc2[nH]1	O=Cc1nc2ccc(F)cc2[n-]1	331.2
benzyl	Fc1ccc2nc(Cc3ccccc3)[nH]c2c1	Fc1ccc2nc(Cc3ccccc3)[n-]c2c1	336.1
trifluoromethyl	Fc1ccc2nc(C(F)(F)F)[nH]c2c1	Fc1ccc2nc(C(F)(F)F)[n-]c2c1	325.3
amino	Nc1nc2ccc(F)cc2[nH]1	Nc1nc2ccc(F)cc2[n-]1	336.5
tert-butyl	CC(C)(C)c1nc2ccc(F)cc2[nH]1	CC(C)(C)c1nc2ccc(F)cc2[n-]1	336.7
methylsulfonyl	CS(=O)(=O)c1nc2ccc(F)cc2[nH]1	CS(=O)(=O)c1nc2ccc(F)cc2[n-]1	324.5
nitro	O=[N+]([O-])c1nc2ccc(F)cc2[nH]1	O=[N+]([O-])c1nc2ccc(F)cc2[n-]1	321.3
ethynyl	C#Cc1nc2ccc(F)cc2[nH]1	C#Cc1nc2ccc(F)cc2[n-]1	332.1
dimethylamino	CN(C)c1nc2ccc(F)cc2[nH]1	CN(C)c1nc2ccc(F)cc2[n-]1	336.0
carboxy	O=C(O)c1nc2ccc(F)cc2[nH]1	O=C(O)c1nc2ccc(F)cc2[n-]1	326.1
chloro	Fc1ccc2nc(Cl)[nH]c2c1	Fc1ccc2nc(Cl)[n-]c2c1	328.3
hydroxymethyl	OCc1nc2ccc(F)cc2[nH]1	OCc1nc2ccc(F)cc2[n-]1	330.8
methylthio	CSc1nc2ccc(F)cc2[nH]1	CSc1nc2ccc(F)cc2[n-]1	333.7
methoxycarbonyl	COC(=O)c1nc2ccc(F)cc2[nH]1	COC(=O)c1nc2ccc(F)cc2[n-]1	333.9
acetoxy	CC(=O)Oc1nc2ccc(F)cc2[nH]1	CC(=O)Oc1nc2ccc(F)cc2[n-]1	329.0
hydroxy	Oc1nc2ccc(F)cc2[nH]1	Oc1nc2ccc(F)cc2[n-]1	334.9
methyl	Cc1nc2ccc(F)cc2[nH]1	Cc1nc2ccc(F)cc2[n-]1	338.5
cyclopropyl	Fc1ccc2nc(C3CC3)[nH]c2c1	Fc1ccc2nc(C3CC3)[n-]c2c1	335.7
isopropyl	CC(C)c1nc2ccc(F)cc2[nH]1	CC(C)c1nc2ccc(F)cc2[n-]1	337.2
mercapto	Fc1ccc2nc(S)[nH]c2c1	Fc1ccc2nc(S)[n-]c2c1	331.0
aminomethyl	NCc1nc2ccc(F)cc2[nH]1	NCc1nc2ccc(F)cc2[n-]1	336.9
vinyl	C=Cc1nc2ccc(F)cc2[nH]1	C=Cc1nc2ccc(F)cc2[n-]1	335.0
carbamoyl	NC(=O)c1nc2ccc(F)cc2[nH]1	NC(=O)c1nc2ccc(F)cc2[n-]1	334.6
acetamido	CC(=O)Nc1nc2ccc(F)cc2[nH]1	CC(=O)Nc1nc2ccc(F)cc2[n-]1	332.0
H	Fc1ccc2nc[nH]c2c1	Fc1ccc2nc[n-]c2c1	337.1
cyano	N#Cc1nc2ccc(F)cc2[nH]1	N#Cc1nc2ccc(F)cc2[n-]1	321.0
acetyl	CC(=O)c1nc2ccc(F)cc2[nH]1	CC(=O)c1nc2ccc(F)cc2[n-]1	334.3
ethyl	CCc1nc2ccc(F)cc2[nH]1	CCc1nc2ccc(F)cc2[n-]1	337.8
bromo	Fc1ccc2nc(Br)[nH]c2c1	Fc1ccc2nc(Br)[n-]c2c1	327.9